# Geometry of C[S@@](=O)C[C@H]1CO1, C4H8O2S, calculated (isolated molecules, Å, at the energy minimum)

15
C4H8O2S
C -0.45 0.85 -1.85
S -1.41 -0.47 -1.11
O -1.44 -1.57 -2.10
C -0.20 -0.95 0.15
C -0.06 0.05 1.25
C 1.19 0.19 1.99
O 0.82 1.15 1.00
H -1.04 1.26 -2.66
H -0.24 1.62 -1.10
H 0.48 0.43 -2.24
H -0.59 -1.89 0.53
H 0.75 -1.14 -0.35
H -0.98 0.34 1.75
H 2.02 -0.44 1.73
H 1.16 0.56 3.01

Rotational constants (GHz): 5.296, 1.300, 1.136